**Computed proton affinities (isolated molecules, 298.15 K, machine-learned potential, ±2 kJ/mol)**

C#CCOC(=O)COC

ion formed: atom, proton affinity (kJ/mol)
- C#CCOC(=[OH+])COC: O, 849.8
- C#CCOC(=O)C[OH+]C: O, 825.9
- C#CC[OH+]C(=O)COC: O, 776.0

O=[N+]([O-])c1ccc(N2C=CCC2)cc1

- O=[N+]([O-])c1ccc([NH+]2C=CCC2)cc1: N, 875.0

CC(C)CC(=O)N=[N+]=[N-]

- CC(C)CC(=[OH+])N=[N+]=[N-]: O, 825.5